**Isomers, computed (isolated molecules, 298.15 K)**

C13H14BrNO2 (±3 kJ/mol):

isomer: relative enthalpy (kJ/mol)
CCOc1c(CCO)ccc2cnc(Br)cc12: 0
C=C[C@@H](Br)C[C@@H](C=C)c1ccc([N+](=O)[O-])cc1: 321

C9H9NO (±2 kJ/mol):

COc1ccc2c[nH]cc2c1: 0
C#Cc1ccncc1OCC: 149
C#CC(=C)c1occc1CN: 218
C#Cc1cc(N)cc(CO)c1: 96

C12H10N2O3 (±1.1 kJ/mol):

C=C[C@@H](O/C=C\[N+](=O)[O-])c1ccc(C#N)cc1: 12
C=C[C@@H](O/C=C/[N+](=O)[O-])c1ccc(C#N)cc1: 0

C11H23NOSSi (±1 kJ/mol):

C[C@@H]1C[C@@H]2C[C@H]([Si](C)(C)C)S[C@]2(NO)C1: 5
C[C@@H]1C[C@@H]2C[C@@H]([Si](C)(C)C)S[C@@]2(NO)C1: 44
C[C@@H]1C[C@@H]2C[C@@H]([Si](C)(C)C)S[C@]2(NO)C1: 2
C[C@@H]1C[C@H]2C[C@@H]([Si](C)(C)C)S[C@@]2(NO)C1: 0

C10H8F3NO3 (±1.1 kJ/mol):

O=[N+]([O-])CO/C=C\c1ccc(C(F)(F)F)cc1: 0
O=[N+]([O-])CO/C=C/c1ccc(C(F)(F)F)cc1: 0

C17H31N3O3S (±4 kJ/mol):

O=C(N[C@@H]1CCCCO1)N[C@]1(CCO)C[C@@H]2CCCC[C@@H]2SCN1: 0
COC(=O)CC(=O)N1CC[C@@]2(S)CC[C@H](N)CC[C@]2(NC(C)C)C1: 4

C6H10O4 (±1.9 kJ/mol):

O=C(O)[C@@H]1CCC[C@@H](O)O1: 40
CCOC(=O)[C@@H](O)C(C)=O: 81
COCC(=O)[C@@H](O)C(C)=O: 175
COC[C@@H]1C(=O)OC[C@H]1O: 129
CC(=O)OCCOC(C)=O: 29
CCC(=O)OCCC(=O)O: 0
CC(=O)O[C@@H]1O[C@H]1CCO: 173
O=C(/C=C/C(O)O)CCO: 161
OC(O)(C[C@@H]1CO1)[C@@H]1CO1: 305
C[C@@H](CC=O)OC(=O)CO: 100
COC[C@@H](C=O)CC(=O)O: 112
O=C1O[C@@H](CO)C[C@H]1CO: 79

C9H17NO2 (±2 kJ/mol):

CCC1CCN(C(=O)OC)CC1: 0
CCN1CCC(OC(C)=O)CC1: 30
CCC1CCN(OC(C)=O)CC1: 149